Calculated positions (Å) and forces (eV/Å, ±0.009), one bond to hydrogen stretched or pressed. Atoms in the order of the SMILES, hydrogens last

molecule	bond	relaxed length (Å)	length (Å)	force on H, away from its neighbour (eV/Å)	energy above the relaxed shape (eV)
C=C[C@@H](OC(=O)CC(C)(C)C)[S@](C)=O	C13–H32	1.086	1.304	-4.064	0.541
C=C(/C=C/F)c1ccc(OC)cc1	C4–H17	1.079	1.187	-2.842	0.170
CO/C(C[N+](=O)[O-])=N/CCO	C1–H12	1.085	0.955	6.482	0.368
N#CC[C@H]1CC[C@H](CN)CC1	C11–H27	1.091	0.960	6.301	0.362
NC[C@@H](O)[C@H](O)Cc1ccccc1	C7–H23	1.090	1.417	-4.419	0.981
O=C(Cc1ccc(Cl)cc1)SCO	C10–H19	1.083	0.952	6.609	0.376

C=C[C@@H](OC(=O)CC(C)(C)C)[S@](C)=O:

atom	x (Å)	y (Å)	z (Å)	Fx (eV/Å)	Fy (eV/Å)	Fz (eV/Å)
C1	1.729	1.302	-3.299	-0.041	-0.027	0.011
C2	0.787	0.379	-3.484	0.030	0.029	0.013
C3	0.100	-0.355	-2.386	0.033	0.033	0.037
O4	0.530	0.067	-1.110	0.005	-0.018	-0.013
C5	0.922	-0.921	-0.243	0.001	0.037	-0.015
O6	0.994	-2.076	-0.556	-0.001	-0.015	-0.007
C7	1.259	-0.353	1.103	-0.005	-0.012	0.019
C8	0.113	-0.453	2.133	-0.016	0.010	0.010
C9	-1.078	0.398	1.699	0.001	-0.039	0.000
C10	-0.330	-1.903	2.309	0.005	-0.008	0.025
C11	0.660	0.077	3.457	0.002	-0.027	0.003
S12	-1.730	-0.149	-2.490	-0.216	0.020	0.057
C13	-1.778	1.600	-2.092	-3.444	0.823	0.106
O14	-2.281	-0.864	-1.316	0.038	0.004	-0.047
H15	2.194	1.789	-4.142	0.010	0.009	-0.012
H16	2.054	1.578	-2.306	0.000	-0.001	-0.001
H17	0.472	0.107	-4.484	-0.003	-0.003	-0.010
H18	0.229	-1.435	-2.477	-0.010	0.005	0.001
H19	2.114	-0.919	1.473	0.001	-0.001	0.002
H20	1.547	0.692	0.990	0.007	0.009	-0.008
H21	-1.526	0.022	0.779	-0.002	0.003	0.001
H22	-1.845	0.381	2.475	0.008	0.005	-0.003
H23	-0.778	1.437	1.546	0.004	0.025	-0.004
H24	-1.087	-1.961	3.092	0.003	0.000	-0.005
H25	-0.758	-2.305	1.392	-0.006	0.000	-0.013
H26	0.509	-2.538	2.598	-0.003	0.006	-0.003
H27	0.980	1.115	3.362	0.008	0.023	-0.007
H28	-0.109	0.030	4.228	-0.004	0.001	-0.002
H29	1.513	-0.514	3.794	-0.002	-0.001	0.000
H30	-1.276	2.166	-2.873	-0.159	0.063	-0.020
H31	-1.302	1.750	-1.126	-0.177	0.053	0.047
H32	-3.041	1.919	-2.037	3.935	-1.001	-0.163

C=C(/C=C/F)c1ccc(OC)cc1:

atom	x (Å)	y (Å)	z (Å)	Fx (eV/Å)	Fy (eV/Å)	Fz (eV/Å)
C1	3.068	-1.007	-0.892	0.044	-0.022	-0.034
C2	2.346	-0.170	-0.135	-0.048	0.022	0.038
C3	2.995	0.884	0.638	-0.087	-0.014	-0.016
C4	2.324	1.749	1.395	-2.605	0.181	0.436
F5	2.967	2.704	2.085	-0.101	-0.071	-0.045
C6	0.864	-0.289	-0.055	0.000	-0.002	-0.015
C7	0.262	-1.058	0.945	-0.023	-0.010	0.007
C8	-1.116	-1.167	1.027	0.039	0.007	0.010
C9	-1.926	-0.498	0.109	0.000	0.012	-0.032
O10	-3.265	-0.669	0.268	-0.031	0.000	-0.013
C11	-4.108	-0.021	-0.665	0.009	0.008	0.033
C12	-1.345	0.280	-0.888	0.025	-0.008	0.007
C13	0.045	0.377	-0.959	-0.006	-0.008	-0.012
H14	2.593	-1.790	-1.465	-0.003	0.000	0.001
H15	4.145	-0.919	-0.946	-0.013	-0.006	-0.003
H16	4.074	0.966	0.588	-0.004	0.017	0.017
H17	1.147	1.780	1.547	2.815	-0.090	-0.378
H18	0.883	-1.580	1.660	0.004	0.000	0.003
H19	-1.587	-1.767	1.792	-0.001	-0.003	0.003
H20	-5.121	-0.297	-0.393	0.000	0.005	0.004
H21	-3.999	1.064	-0.610	0.000	-0.005	-0.002
H22	-3.901	-0.354	-1.682	0.001	-0.011	-0.018
H23	-1.948	0.808	-1.610	-0.007	0.000	0.000
H24	0.495	0.982	-1.736	-0.006	-0.001	0.009

CO/C(C[N+](=O)[O-])=N/CCO:

atom	x (Å)	y (Å)	z (Å)	Fx (eV/Å)	Fy (eV/Å)	Fz (eV/Å)
C1	2.228	1.747	-0.575	-1.681	-5.735	1.644
O2	0.812	1.816	-0.416	-0.089	-0.079	0.032
C3	0.217	0.678	-0.012	0.011	0.018	0.001
C4	-1.248	0.947	0.189	-0.003	-0.032	0.008
N5	-1.450	1.792	1.409	0.002	0.016	0.027
O6	-2.261	2.699	1.336	0.013	-0.015	0.003
O7	-0.813	1.483	2.404	-0.017	0.008	-0.025
N8	0.869	-0.392	0.139	-0.016	-0.010	0.000
C9	0.204	-1.596	0.591	0.007	0.000	0.028
C10	-0.249	-2.437	-0.580	0.008	-0.027	-0.018
O11	-1.323	-1.753	-1.215	-0.019	0.010	-0.030
H12	2.499	2.627	-0.827	1.818	5.981	-1.715
H13	2.489	1.024	-1.344	-0.017	-0.085	0.042
H14	2.696	1.449	0.361	-0.018	-0.091	0.001
H15	-1.818	0.038	0.344	0.013	0.015	-0.007
H16	-1.655	1.504	-0.646	-0.011	0.008	-0.011
H17	0.925	-2.174	1.169	-0.010	0.012	-0.012
H18	-0.649	-1.398	1.247	0.005	-0.007	-0.008
H19	-0.578	-3.415	-0.219	0.007	0.010	0.000
H20	0.585	-2.574	-1.272	-0.012	-0.002	0.014
H21	-1.515	-2.183	-2.049	0.008	0.005	0.027

N#CC[C@H]1CC[C@H](CN)CC1:

atom	x (Å)	y (Å)	z (Å)	Fx (eV/Å)	Fy (eV/Å)	Fz (eV/Å)
N1	3.489	-0.839	-3.359	0.017	0.015	-0.005
C2	2.612	-1.283	-2.751	-0.017	-0.011	0.015
C3	1.489	-1.810	-1.975	0.025	0.000	0.031
C4	0.668	-0.702	-1.310	-0.090	-0.018	0.053
C5	-0.543	-1.302	-0.605	-0.021	-0.049	-0.038
C6	-1.375	-0.229	0.087	-0.001	0.018	-0.008
C7	-0.539	0.581	1.073	-0.010	0.026	-0.002
C8	-1.358	1.668	1.752	0.004	0.005	0.000
N9	-2.448	1.093	2.539	0.012	-0.020	0.011
C10	0.675	1.177	0.369	-0.082	-0.055	0.041
C11	1.509	0.108	-0.328	-4.618	-2.559	2.874
H12	0.862	-2.402	-2.641	-0.009	-0.012	-0.013
H13	1.886	-2.485	-1.214	-0.012	0.007	-0.018
H14	0.310	-0.028	-2.096	0.009	-0.004	0.006
H15	-0.195	-2.028	0.139	0.001	0.013	-0.011
H16	-1.157	-1.853	-1.321	0.006	0.006	0.020
H17	-1.780	0.456	-0.668	0.007	-0.003	0.005
H18	-2.227	-0.671	0.600	-0.002	0.001	0.006
H19	-0.176	-0.104	1.852	0.007	-0.002	0.004
H20	-1.800	2.306	0.983	-0.004	-0.002	0.003
H21	-0.683	2.300	2.343	-0.005	-0.001	-0.002
H22	-3.048	1.823	2.899	-0.006	0.008	0.004
H23	-2.073	0.606	3.343	-0.007	0.010	-0.012
H24	1.293	1.724	1.083	0.010	0.005	0.002
H25	0.330	1.906	-0.373	0.002	0.001	-0.005
H26	1.921	-0.575	0.423	-0.088	-0.027	0.032
H27	2.254	0.508	-0.783	4.872	2.648	-2.993

NC[C@@H](O)[C@H](O)Cc1ccccc1:

atom	x (Å)	y (Å)	z (Å)	Fx (eV/Å)	Fy (eV/Å)	Fz (eV/Å)
N1	1.198	-0.725	3.453	0.004	0.004	-0.019
C2	1.363	-1.192	2.070	0.021	0.043	0.004
C3	0.134	-0.849	1.240	-0.065	-0.065	-0.036
O4	-1.013	-1.493	1.777	-0.002	-0.024	-0.019
C5	-0.110	0.658	1.153	-0.087	0.477	0.020
O6	-0.590	1.136	2.402	0.050	-0.059	0.032
C7	-1.161	1.031	0.113	-0.514	3.429	0.283
C8	-0.729	0.717	-1.291	-0.023	0.310	0.038
C9	-1.154	-0.447	-1.929	-0.058	-0.011	0.048
C10	-0.728	-0.750	-3.218	0.044	0.035	-0.003
C11	0.135	0.110	-3.888	-0.020	-0.016	0.004
C12	0.567	1.275	-3.261	0.003	-0.008	0.046
C13	0.138	1.573	-1.973	0.052	-0.010	-0.042
H14	0.551	-1.338	3.932	0.001	-0.006	0.005
H15	2.075	-0.782	3.952	0.000	-0.006	0.002
H16	2.229	-0.689	1.637	-0.007	-0.010	0.009
H17	1.533	-2.270	2.008	-0.009	0.004	-0.008
H18	0.288	-1.244	0.234	0.006	-0.006	-0.002
H19	-1.442	-0.833	2.335	-0.008	0.018	0.021
H20	0.837	1.147	0.892	-0.010	-0.020	-0.002
H21	0.052	0.821	3.061	-0.007	-0.003	0.002
H22	-2.085	0.503	0.352	-0.084	0.276	0.029
H23	-1.413	2.418	0.255	0.761	-4.334	-0.408
H24	-1.826	-1.119	-1.409	-0.010	-0.002	-0.001
H25	-1.071	-1.655	-3.700	-0.010	-0.015	0.003
H26	0.465	-0.121	-4.891	-0.004	-0.004	-0.004
H27	1.233	1.952	-3.777	0.003	0.003	-0.004
H28	0.468	2.485	-1.493	-0.027	-0.002	0.001

O=C(Cc1ccc(Cl)cc1)SCO:

atom	x (Å)	y (Å)	z (Å)	Fx (eV/Å)	Fy (eV/Å)	Fz (eV/Å)
O1	1.294	-0.800	-1.776	0.002	-0.002	0.049
C2	1.430	-0.665	-0.578	-0.005	0.017	-0.052
C3	1.452	0.692	0.096	-0.010	-0.021	0.002
C4	0.037	1.143	0.363	-0.113	0.051	-0.090
C5	-0.768	1.587	-0.686	0.036	-0.005	-0.039
C6	-2.081	1.975	-0.458	-0.024	-0.002	0.028
C7	-2.591	1.913	0.834	0.023	-0.002	0.022
Cl8	-4.225	2.401	1.128	-0.021	0.005	-0.004
C9	-1.810	1.470	1.891	-0.073	0.049	-0.121
C10	-0.497	1.085	1.646	-3.588	2.051	-4.823
S11	1.579	-2.028	0.528	0.005	-0.004	0.006
C12	1.293	-3.349	-0.701	0.003	-0.028	0.020
O13	2.299	-3.457	-1.652	0.005	0.005	-0.003
H14	1.956	1.379	-0.583	0.000	0.006	0.002
H15	2.013	0.634	1.027	0.016	-0.006	0.014
H16	-0.366	1.623	-1.690	-0.003	0.003	-0.002
H17	-2.707	2.322	-1.266	0.006	-0.001	-0.003
H18	-2.224	1.430	2.888	0.010	-0.005	-0.002
H19	0.041	0.777	2.369	3.739	-2.133	5.015
H20	0.319	-3.147	-1.146	-0.009	0.005	-0.004
H21	1.258	-4.272	-0.129	-0.002	0.014	-0.009
H22	2.224	-2.672	-2.206	0.002	0.001	-0.006